Distorted molecules, calculated positions (bohr) and forces (hartree/bohr, ±0.00018). Atoms in the order of the SMILES, hydrogens last

O=[N+]([O-])CC(=S)OCBr

Energy above the relaxed shape: 0.0100 hartree

atom x y z Fx Fy Fz
O1 0.931 -4.543 -3.364 -0.0001 -0.0002 0.0000
N2 0.088 -2.409 -3.179 0.0003 0.0005 0.0000
O3 -2.030 -1.729 -3.775 -0.0002 -0.0001 -0.0001
C4 1.838 -0.405 -2.201 0.0003 0.0000 0.0003
C5 0.537 1.222 -0.270 -0.0017 -0.0031 0.0016
S6 0.629 4.272 -0.272 -0.0002 0.0014 -0.0002
O7 -0.568 -0.281 1.447 0.0022 -0.0038 -0.0126
C8 -1.845 0.838 3.486 -0.0397 -0.0090 -0.0348
Br9 0.284 1.634 5.968 0.0485 0.0180 0.0572
H10 3.444 -1.379 -1.372 -0.0001 0.0000 -0.0002
H11 2.407 0.721 -3.815 0.0000 0.0000 -0.0002
H12 -2.777 2.571 2.916 -0.0047 -0.0030 -0.0051
H13 -3.121 -0.578 4.219 -0.0047 -0.0006 -0.0060

OB(O)C1=C[C@H]1c1ccc(Cl)cc1

Energy above the relaxed shape: 0.2954 hartree

atom x y z Fx Fy Fz
O1 -0.540 5.192 2.018 0.3725 0.4879 0.1211
B2 1.603 5.506 0.144 -0.1245 -0.1413 0.0189
O3 3.109 7.292 -0.091 0.0634 0.1254 0.0396
C4 1.686 2.886 -1.824 0.0640 0.1562 0.0704
C5 3.061 1.525 -3.288 -0.0595 0.0047 0.0278
C6 0.324 0.894 -2.666 -0.0799 -0.0289 -0.0998
C7 -0.487 -0.970 -0.889 -0.0630 -0.0679 -0.0646
C8 -2.644 -2.772 -1.482 0.0765 0.1483 -0.0559
C9 -3.346 -4.153 0.265 -0.0656 -0.2079 0.1064
C10 -1.692 -5.178 2.448 -0.1156 0.0519 -0.1223
Cl11 -2.747 -7.394 4.091 -0.0288 -0.0768 0.0604
C12 0.168 -3.747 2.628 0.1746 0.0568 0.0962
C13 0.872 -1.745 1.000 0.0467 0.0235 0.0563
H14 -1.268 4.105 1.624 -0.3142 -0.4693 -0.1640
H15 3.044 8.758 1.239 -0.0016 -0.0497 -0.0434
H16 4.697 0.948 -4.001 0.0615 -0.0230 -0.0289
H17 -1.123 1.393 -4.367 0.0253 -0.0204 0.0411
H18 -3.877 -2.352 -2.939 -0.0168 0.0056 -0.0350
H19 -4.895 -5.691 -0.238 0.0207 0.0387 0.0153
H20 1.567 -4.064 4.408 -0.0296 0.0063 -0.0439
H21 2.485 -0.477 1.450 -0.0061 -0.0202 0.0043

CC#C[C@H]1C[C@@H]1Cl

Energy above the relaxed shape: 0.1412 hartree

atom x y z Fx Fy Fz
C1 3.537 4.318 -1.696 0.0333 -0.0793 0.0363
C2 1.551 2.588 -0.887 -0.1564 -0.1542 0.0253
C3 -0.224 0.684 -0.470 0.1555 0.1663 -0.0457
C4 -2.221 -0.996 0.053 0.0708 0.0130 0.0162
C5 -1.598 -3.638 0.297 0.0243 -0.1778 -0.2340
C6 -1.807 -2.590 2.391 -0.0484 0.1533 0.2632
Cl7 -4.875 -2.916 3.894 0.0096 -0.0053 0.0100
H8 5.017 3.097 -2.662 -0.0103 0.0198 0.0163
H9 4.136 5.058 0.104 0.0175 0.0139 -0.0034
H10 2.973 5.618 -2.955 -0.0245 0.0504 -0.0404
H11 -3.917 -0.489 -0.589 -0.0690 0.0143 -0.0132
H12 -2.881 -5.093 -0.657 0.0113 0.0233 0.0269
H13 0.247 -4.224 -0.151 0.0252 -0.0021 -0.0142
H14 -0.269 -1.725 3.876 -0.0390 -0.0356 -0.0434

CS(=O)(=O)Cc1cccc(-c2ccccc2)c1

Energy above the relaxed shape: 0.0060 hartree

atom x y z Fx Fy Fz
C1 -6.882 -0.176 2.684 -0.0006 -0.0002 -0.0004
S2 -5.632 -3.211 2.085 0.0005 0.0000 0.0001
O3 -7.641 -5.018 2.272 -0.0003 -0.0001 0.0000
O4 -3.402 -3.508 3.599 -0.0001 0.0001 0.0000
C5 -4.697 -3.089 -1.161 -0.0005 -0.0001 -0.0004
C6 -2.892 -0.985 -1.740 -0.0002 -0.0003 0.0002
C7 -3.677 1.078 -3.173 0.0008 0.0003 0.0000
C8 -2.008 3.049 -3.661 -0.0006 0.0000 0.0001
C9 0.435 2.978 -2.706 -0.0003 0.0003 -0.0002
C10 1.254 0.923 -1.263 -0.0005 -0.0010 0.0005
C11 3.842 0.837 -0.212 -0.0012 0.0010 -0.0024
C12 5.895 1.757 -1.593 -0.0061 0.0177 -0.0450
C13 8.325 1.670 -0.598 -0.0006 0.0007 -0.0018
C14 8.735 0.667 1.796 -0.0005 -0.0002 0.0000
C15 6.703 -0.251 3.187 0.0003 0.0000 0.0004
C16 4.275 -0.168 2.193 0.0003 0.0001 -0.0002
C17 -0.431 -1.055 -0.807 0.0005 0.0010 -0.0003
H18 -7.484 -0.215 4.648 0.0000 0.0001 0.0001
H19 -8.492 0.148 1.450 0.0003 -0.0001 0.0003
H20 -5.417 1.232 2.402 0.0002 0.0001 -0.0001
H21 -3.868 -4.953 -1.459 0.0001 0.0000 0.0001
H22 -6.430 -2.959 -2.263 0.0003 0.0000 0.0003
H23 -5.581 1.139 -3.915 -0.0004 0.0000 -0.0001
H24 -2.622 4.652 -4.768 0.0001 -0.0001 0.0001
H25 1.704 4.542 -3.046 0.0001 0.0001 0.0001
H26 5.567 2.571 -3.661 0.0077 -0.0195 0.0493
H27 9.896 2.369 -1.698 0.0004 0.0002 -0.0002
H28 10.624 0.597 2.569 -0.0002 0.0001 -0.0002
H29 7.004 -1.023 5.053 0.0000 0.0000 0.0000
H30 2.697 -0.853 3.299 0.0002 0.0001 -0.0003
H31 0.172 -2.666 0.294 0.0000 -0.0002 0.0002

OC[C@H](Cl)Cc1ccc(F)cc1

Energy above the relaxed shape: 0.0415 hartree

atom x y z Fx Fy Fz
O1 -4.180 1.298 3.549 0.0246 -0.0990 -0.0638
C2 -1.954 -0.320 4.019 -0.0100 -0.0157 -0.0395
C3 0.482 1.235 3.612 -0.0500 0.0111 -0.0134
Cl4 0.425 3.540 6.021 0.0079 0.0104 0.0113
C5 0.524 2.573 1.030 0.0411 0.0220 0.0248
C6 0.695 0.717 -1.004 0.0344 -0.0156 -0.0410
C7 3.106 -0.332 -1.815 -0.0514 -0.0265 -0.0185
C8 3.107 -2.230 -3.733 -0.0322 0.0520 0.0310
C9 0.809 -2.716 -4.937 0.0293 -0.0444 -0.0240
F10 1.062 -4.625 -6.779 -0.0137 0.0255 0.0185
C11 -1.498 -1.725 -4.353 0.0218 0.0141 0.0141
C12 -1.437 0.090 -2.359 -0.0013 -0.0380 -0.0221
H13 -4.082 2.411 4.779 -0.0003 0.0776 0.0792
H14 -1.856 -1.144 5.979 -0.0095 0.0060 -0.0213
H15 -2.045 -1.902 2.414 0.0011 0.0322 0.0409
H16 2.027 0.033 3.865 0.0283 -0.0151 0.0047
H17 -1.051 3.865 0.847 -0.0043 -0.0029 0.0007
H18 2.310 3.779 0.989 -0.0224 -0.0128 0.0022
H19 4.824 0.110 -0.912 0.0157 0.0082 0.0112
H20 4.784 -3.099 -4.312 0.0194 -0.0126 -0.0089
H21 -3.145 -2.361 -5.359 -0.0045 0.0040 0.0022
H22 -3.229 0.649 -1.758 -0.0241 0.0195 0.0118

C/N=C(\C)CO

Energy above the relaxed shape: 0.0353 hartree

atom x y z Fx Fy Fz
C1 1.374 -1.569 3.216 0.0040 0.0039 0.0005
N2 1.542 -1.174 0.504 0.0047 -0.0051 0.0137
C3 -0.113 0.193 -0.571 -0.0021 -0.0270 0.0148
C4 -2.295 1.492 0.695 0.0013 0.0015 -0.0035
C5 0.112 0.131 -3.304 -0.0086 0.1417 -0.0287
O6 2.231 -0.738 -4.368 0.0202 -0.0378 0.0040
H7 -0.129 -2.913 3.651 -0.0002 0.0000 -0.0009
H8 3.145 -2.355 3.891 0.0000 -0.0001 0.0007
H9 0.989 0.177 4.247 0.0001 -0.0002 0.0007
H10 -1.619 2.894 2.047 0.0000 -0.0006 -0.0011
H11 -3.483 2.442 -0.685 0.0000 0.0005 -0.0005
H12 -3.444 0.136 1.735 0.0007 -0.0006 -0.0003
H13 -1.605 -0.132 -4.279 -0.0216 -0.0198 -0.0113
H14 0.273 2.566 -3.780 -0.0111 -0.0501 0.0141
H15 2.996 -1.556 -2.917 0.0126 -0.0062 -0.0024